Conformers of O=[N+]([O-])[C@@H]1CS[C@@H]1/C=C\c1nn[nH]n1, computed (isolated molecules, atoms numbered as in the SMILES, hydrogens last, ±0.1 kcal/mol)

conformer	shape	ΔE (kcal/mol)
1	O1-N2-C4-C5 -7°; S6-C7-C8-C9 123°; C8-C9-C10-N11 -5°	0.00
2	O1-N2-C4-C5 -8°; S6-C7-C8-C9 124°; C8-C9-C10-N11 178°	0.65
3	O1-N2-C4-C5 171°; S6-C7-C8-C9 94°; C8-C9-C10-N11 172°	0.68
4	O1-N2-C4-C5 -155°; S6-C7-C8-C9 171°; C8-C9-C10-N11 2°	0.92